# Calculated conformers of N#Cc1ccc(CC(=O)CC(=O)O)cc1 (isolated molecules, atoms numbered as in the SMILES, hydrogens last, ±0.1 kcal/mol)

conformer	shape	relative energy (kcal/mol)
1	C5-C6-C7-C8 72°; C6-C7-C8-O9 -132°; C7-C8-C10-C11 56°; C8-C10-C11-O12 -5°; C10-C11-O13-H22 -180°	0.00
2	C5-C6-C7-C8 -77°; C6-C7-C8-O9 118°; C7-C8-C10-C11 -62°; C8-C10-C11-O12 53°; C10-C11-O13-H22 -179°	0.07
3	C5-C6-C7-C8 -58°; C6-C7-C8-O9 91°; C7-C8-C10-C11 40°; C8-C10-C11-O12 -88°; C10-C11-O13-H22 -177°	0.49
4	C5-C6-C7-C8 -88°; C6-C7-C8-O9 29°; C7-C8-C10-C11 73°; C8-C10-C11-O12 -9°; C10-C11-O13-H22 -180°	0.82